**Vibrations (calculated, gas phase, harmonic)**

**CS(=O)(=O)c1cccc(C(F)(F)OC/C=N\O)c1C(=O)O, C11H11F2NO6S**

Vibrational wavenumbers, cm⁻¹: 26, 30, 40, 56, 64, 85, 112, 117, 140, 150, 171, 197, 209, 224, 239, 249, 269, 286, 304, 334, 354, 373, 390, 417, 463, 468, 495, 498, 539, 552, 572, 584, 608, 622, 656, 703, 732, 757, 779, 786, 795, 823, 835, 846, 925, 962, 983, 991, 1014, 1032, 1037, 1074, 1093, 1105, 1113, 1155, 1170, 1188, 1195, 1226, 1240, 1295, 1309, 1314, 1354, 1355, 1358, 1378, 1392, 1408, 1456, 1472, 1482, 1489, 1504, 1623, 1643, 1718, 1809, 3058, 3083, 3134, 3164, 3183, 3203, 3210, 3216, 3222, 3749, 3847
Zero-point energy: 141.4 kcal/mol
Entropy at 298.15 K (vibrations below 60 cm^-1 counted as 60): 615.1 J/(mol K)
Rotational constants (GHz): 0.592, 0.167, 0.145

**CC(=O)Nc1nc2ccc(CO)cc2[nH]1, C10H11N3O2**

Vibrational wavenumbers, cm⁻¹: 33, 34, 56, 80, 104, 127, 190, 229, 265, 299, 322, 327, 384, 417, 438, 498, 529, 542, 583, 603, 632, 642, 652, 731, 760, 773, 805, 833, 861, 887, 955, 962, 983, 1000, 1018, 1058, 1061, 1066, 1145, 1154, 1209, 1233, 1249, 1256, 1302, 1321, 1351, 1393, 1407, 1426, 1459, 1481, 1490, 1503, 1511, 1519, 1548, 1619, 1637, 1689, 1750, 3023, 3060, 3085, 3138, 3166, 3175, 3197, 3209, 3610, 3645, 3834
Zero-point energy: 129.4 kcal/mol
Entropy at 298.15 K (vibrations below 60 cm^-1 counted as 60): 489.0 J/(mol K)
Rotational constants (GHz): 1.635, 0.281, 0.242

**CCN1CC[C@H]([N+](=O)[O-])C1, C6H12N2O2**

Vibrational wavenumbers, cm⁻¹: 33, 38, 108, 131, 221, 249, 276, 315, 378, 403, 458, 564, 670, 682, 742, 809, 827, 890, 912, 978, 984, 992, 1042, 1092, 1102, 1111, 1141, 1193, 1218, 1225, 1264, 1276, 1317, 1329, 1334, 1343, 1369, 1390, 1403, 1415, 1432, 1479, 1499, 1502, 1508, 1516, 1528, 1612, 2932, 2946, 2950, 3047, 3065, 3089, 3109, 3115, 3127, 3129, 3148, 3160
Zero-point energy: 118.8 kcal/mol
Entropy at 298.15 K (vibrations below 60 cm^-1 counted as 60): 410.7 J/(mol K)
Rotational constants (GHz): 3.433, 0.709, 0.669